# Bond dissociation enthalpies (computed, isolated molecules, 298.15 K, ±0.03 eV)

## CC(C)(C)C(O)NC(=O)c1ccccc1

bond	radicals formed	bond dissociation enthalpy (eV)
C-H	CC(C)(C)C(O)NC(=O)c1cc[c]cc1 + hydrogen atom, [H]	4.895
C-H	CC(C)(C)C(O)NC(=O)c1c[c]ccc1 + hydrogen atom, [H]	4.894
C-H	CC(C)(C)C(O)NC(=O)c1[c]cccc1 + hydrogen atom, [H]	4.818
O-H	CC(C)(C)C([O])NC(=O)c1ccccc1 + hydrogen atom, [H]	4.644
N-H	CC(C)(C)C(O)[N]C(=O)c1ccccc1 + hydrogen atom, [H]	4.625
C-C	CC(C)(C)C(O)N[C]=O + phenyl radical, [c]1ccccc1	4.460
C-H	[CH2]C(C)(C)C(O)NC(=O)c1ccccc1 + hydrogen atom, [H]	4.415
C-N	CC(C)(C)[CH]O + [NH]C(=O)c1ccccc1	4.250
C-N	CC(C)(C)C([NH])O + O=[C]c1ccccc1	4.250
C-O	CC(C)(C)[CH]NC(=O)c1ccccc1 + hydroxyl radical, [OH]	4.135
C-H	CC(C)(C)[C](O)NC(=O)c1ccccc1 + hydrogen atom, [H]	3.969
C-C	methyl radical, [CH3] + C[C](C)C(O)NC(=O)c1ccccc1	3.826
C-C	tert-butyl radical, C[C](C)C + O=C(N[CH]O)c1ccccc1	3.568

## CC(C)(C)C(S)NC(=O)c1ccccc1

bond	radicals formed	bond dissociation enthalpy (eV)
C-H	CC(C)(C)C(S)NC(=O)c1cc[c]cc1 + hydrogen atom, [H]	4.895
C-H	CC(C)(C)C(S)NC(=O)c1c[c]ccc1 + hydrogen atom, [H]	4.891
C-H	CC(C)(C)C(S)NC(=O)c1[c]cccc1 + hydrogen atom, [H]	4.806
N-H	CC(C)(C)C(S)[N]C(=O)c1ccccc1 + hydrogen atom, [H]	4.474
C-H	[CH2]C(C)(C)C(S)NC(=O)c1ccccc1 + hydrogen atom, [H]	4.403
C-C	CC(C)(C)C(S)N[C]=O + phenyl radical, [c]1ccccc1	4.402
C-N	CC(C)(C)C([NH])S + O=[C]c1ccccc1	4.085
C-H	CC(C)(C)[C](S)NC(=O)c1ccccc1 + hydrogen atom, [H]	3.984
C-N	CC(C)(C)[CH]S + [NH]C(=O)c1ccccc1	3.896
S-H	CC(C)(C)C([S])NC(=O)c1ccccc1 + hydrogen atom, [H]	3.794
C-C	methyl radical, [CH3] + C[C](C)C(S)NC(=O)c1ccccc1	3.755
C-C	tert-butyl radical, C[C](C)C + O=C(N[CH]S)c1ccccc1	3.413
C-S	CC(C)(C)[CH]NC(=O)c1ccccc1 + sulfanyl radical, [SH]	2.973

## CC(C)(C)CNC(=O)c1ccccc1

bond	radicals formed	bond dissociation enthalpy (eV)
C-H	CC(C)(C)CNC(=O)c1cc[c]cc1 + hydrogen atom, [H]	4.894
C-H	CC(C)(C)CNC(=O)c1c[c]ccc1 + hydrogen atom, [H]	4.889
C-H	CC(C)(C)CNC(=O)c1[c]cccc1 + hydrogen atom, [H]	4.791
N-H	CC(C)(C)C[N]C(=O)c1ccccc1 + hydrogen atom, [H]	4.579
C-H	[CH2]C(C)(C)CNC(=O)c1ccccc1 + hydrogen atom, [H]	4.447
C-C	CC(C)(C)CN[C]=O + phenyl radical, [c]1ccccc1	4.379
C-N	CC(C)(C)C[NH] + O=[C]c1ccccc1	4.172
C-N	[CH2]C(C)(C)C + [NH]C(=O)c1ccccc1	4.161
C-H	CC(C)(C)[CH]NC(=O)c1ccccc1 + hydrogen atom, [H]	4.080
C-C	methyl radical, [CH3] + C[C](C)CNC(=O)c1ccccc1	3.826
C-C	tert-butyl radical, C[C](C)C + [CH2]NC(=O)c1ccccc1	3.522

## CC(C)C(F)NC(=O)c1ccccc1

bond	radicals formed	bond dissociation enthalpy (eV)
C-H	CC(C)C(F)NC(=O)c1c[c]ccc1 + hydrogen atom, [H]	4.897
C-H	CC(C)C(F)NC(=O)c1cc[c]cc1 + hydrogen atom, [H]	4.897
C-F	CC(C)[CH]NC(=O)c1ccccc1 + fluorine atom, [F]	4.837
C-H	CC(C)C(F)NC(=O)c1[c]cccc1 + hydrogen atom, [H]	4.799
N-H	CC(C)C(F)[N]C(=O)c1ccccc1 + hydrogen atom, [H]	4.649
C-C	CC(C)C(F)N[C]=O + phenyl radical, [c]1ccccc1	4.403
C-H	[CH2]C(C)C(F)NC(=O)c1ccccc1 + hydrogen atom, [H]	4.382
C-N	CC(C)[CH]F + [NH]C(=O)c1ccccc1	4.321
C-H	CC(C)[C](F)NC(=O)c1ccccc1 + hydrogen atom, [H]	4.280
C-H	C[C](C)C(F)NC(=O)c1ccccc1 + hydrogen atom, [H]	4.258
C-N	CC(C)C([NH])F + O=[C]c1ccccc1	4.135
C-C	isopropyl radical, C[CH]C + O=C(N[CH]F)c1ccccc1	3.898
C-C	methyl radical, [CH3] + C[CH]C(F)NC(=O)c1ccccc1	3.898

## CC(C)C(NC(=O)c1ccccc1)C(=O)O

bond	radicals formed	bond dissociation enthalpy (eV)
C-H	CC(C)C(NC(=O)c1cc[c]cc1)C(=O)O + hydrogen atom, [H]	4.880
C-H	CC(C)C(NC(=O)c1c[c]ccc1)C(=O)O + hydrogen atom, [H]	4.877
C-H	CC(C)C(NC(=O)c1[c]cccc1)C(=O)O + hydrogen atom, [H]	4.807
O-H	CC(C)C(NC(=O)c1ccccc1)C([O])=O + hydrogen atom, [H]	4.784
C-O	CC(C)C([C]=O)NC(=O)c1ccccc1 + hydroxyl radical, [OH]	4.770
N-H	CC(C)C([N]C(=O)c1ccccc1)C(=O)O + hydrogen atom, [H]	4.662
C-H	[CH2]C(C)C(NC(=O)c1ccccc1)C(=O)O + hydrogen atom, [H]	4.418
C-C	CC(C)C(N[C]=O)C(=O)O + phenyl radical, [c]1ccccc1	4.415
C-N	CC(C)C([NH])C(=O)O + O=[C]c1ccccc1	4.226
C-H	C[C](C)C(NC(=O)c1ccccc1)C(=O)O + hydrogen atom, [H]	4.203
C-C	methyl radical, [CH3] + C[CH]C(NC(=O)c1ccccc1)C(=O)O	3.878
C-N	CC(C)[CH]C(=O)O + [NH]C(=O)c1ccccc1	3.871
C-H	CC(C)[C](NC(=O)c1ccccc1)C(=O)O + hydrogen atom, [H]	3.801
C-C	CC(C)[CH]NC(=O)c1ccccc1 + O=[C]O	3.748
C-C	isopropyl radical, C[CH]C + O=C(O)[CH]NC(=O)c1ccccc1	3.136

## CC(C)C(NC(=O)c1ccccc1)C(N)=O

bond	radicals formed	bond dissociation enthalpy (eV)
N-H	CC(C)C(NC(=O)c1ccccc1)C([NH])=O + hydrogen atom, [H]	4.908
C-H	CC(C)C(NC(=O)c1c[c]ccc1)C(N)=O + hydrogen atom, [H]	4.899
C-H	CC(C)C(NC(=O)c1cc[c]cc1)C(N)=O + hydrogen atom, [H]	4.898
C-H	CC(C)C(NC(=O)c1[c]cccc1)C(N)=O + hydrogen atom, [H]	4.809
N-H	CC(C)C([N]C(=O)c1ccccc1)C(N)=O + hydrogen atom, [H]	4.602
C-C	CC(C)C(N[C]=O)C(N)=O + phenyl radical, [c]1ccccc1	4.444
C-H	[CH2]C(C)C(NC(=O)c1ccccc1)C(N)=O + hydrogen atom, [H]	4.401
C-N	CC(C)C([C]=O)NC(=O)c1ccccc1 + amino radical, [NH2]	4.390
C-H	C[C](C)C(NC(=O)c1ccccc1)C(N)=O + hydrogen atom, [H]	4.216
C-N	CC(C)C([NH])C(N)=O + O=[C]c1ccccc1	4.193
C-N	CC(C)[CH]C(N)=O + [NH]C(=O)c1ccccc1	3.980
C-H	CC(C)[C](NC(=O)c1ccccc1)C(N)=O + hydrogen atom, [H]	3.865
C-C	methyl radical, [CH3] + C[CH]C(NC(=O)c1ccccc1)C(N)=O	3.859
C-C	CC(C)[CH]NC(=O)c1ccccc1 + N[C]=O	3.594
C-C	isopropyl radical, C[CH]C + NC(=O)[CH]NC(=O)c1ccccc1	3.189

## CC(C)C(NC(=O)c1ccccc1)C1CC1

bond	radicals formed	bond dissociation enthalpy (eV)
C-H	CC(C)C(NC(=O)c1cc[c]cc1)C1CC1 + hydrogen atom, [H]	4.892
C-H	CC(C)C(NC(=O)c1c[c]ccc1)C1CC1 + hydrogen atom, [H]	4.889
C-H	CC(C)C(NC(=O)c1[c]cccc1)C1CC1 + hydrogen atom, [H]	4.797
C-H	CC(C)C(NC(=O)c1ccccc1)C1[CH]C1 + hydrogen atom, [H]	4.702
C-H	CC(C)C(NC(=O)c1ccccc1)[C]1CC1 + hydrogen atom, [H]	4.596
N-H	CC(C)C([N]C(=O)c1ccccc1)C1CC1 + hydrogen atom, [H]	4.550
C-H	[CH2]C(C)C(NC(=O)c1ccccc1)C1CC1 + hydrogen atom, [H]	4.377
C-C	CC(C)C(N[C]=O)C1CC1 + phenyl radical, [c]1ccccc1	4.377
C-H	C[C](C)C(NC(=O)c1ccccc1)C1CC1 + hydrogen atom, [H]	4.241
C-N	CC(C)C([NH])C1CC1 + O=[C]c1ccccc1	4.228
C-H	CC(C)[C](NC(=O)c1ccccc1)C1CC1 + hydrogen atom, [H]	4.072
C-N	CC(C)[CH]C1CC1 + [NH]C(=O)c1ccccc1	4.042
C-C	CC(C)[CH]NC(=O)c1ccccc1 + [CH]1CC1	4.010
C-C	methyl radical, [CH3] + C[CH]C(NC(=O)c1ccccc1)C1CC1	3.851
C-C	isopropyl radical, C[CH]C + O=C(N[CH]C1CC1)c1ccccc1	3.494

## CC(C)C(O)NC(=O)c1ccccc1

bond	radicals formed	bond dissociation enthalpy (eV)
C-H	CC(C)C(O)NC(=O)c1cc[c]cc1 + hydrogen atom, [H]	4.896
C-H	CC(C)C(O)NC(=O)c1c[c]ccc1 + hydrogen atom, [H]	4.894
C-H	CC(C)C(O)NC(=O)c1[c]cccc1 + hydrogen atom, [H]	4.811
O-H	CC(C)C([O])NC(=O)c1ccccc1 + hydrogen atom, [H]	4.647
N-H	CC(C)C(O)[N]C(=O)c1ccccc1 + hydrogen atom, [H]	4.633
C-C	CC(C)C(O)N[C]=O + phenyl radical, [c]1ccccc1	4.447
C-H	[CH2]C(C)C(O)NC(=O)c1ccccc1 + hydrogen atom, [H]	4.368
C-N	CC(C)C([NH])O + O=[C]c1ccccc1	4.252
C-H	C[C](C)C(O)NC(=O)c1ccccc1 + hydrogen atom, [H]	4.243
C-N	CC(C)[CH]O + [NH]C(=O)c1ccccc1	4.240
C-O	CC(C)[CH]NC(=O)c1ccccc1 + hydroxyl radical, [OH]	4.124
C-H	CC(C)[C](O)NC(=O)c1ccccc1 + hydrogen atom, [H]	3.969
C-C	methyl radical, [CH3] + C[CH]C(O)NC(=O)c1ccccc1	3.871
C-C	isopropyl radical, C[CH]C + O=C(N[CH]O)c1ccccc1	3.616